Computed conformers of CC(C)[C@]12C[C@H](O)N[C@@H]1S[C@@H]([Si](C)(C)C(C)C)N2 (isolated molecules, atoms numbered as in the SMILES, hydrogens last, ±0.4 kJ/mol):

| conformer | shape | ΔE (kJ/mol) |
| --- | --- | --- |
| 1 | C1-C2-C4-C5 -75°; C5-C6-O7-H29 -76°; S10-C11-Si12-C13 -52°; C11-Si12-C15-C16 -62° | 0.00 |
| 2 | C1-C2-C4-C5 142°; C5-C6-O7-H29 -88°; S10-C11-Si12-C13 -50°; C11-Si12-C15-C16 -61° | 8.96 |
| 3 | C1-C2-C4-C5 -73°; C5-C6-O7-H29 -77°; S10-C11-Si12-C13 61°; C11-Si12-C15-C16 -52° | 10.64 |
| 4 | C1-C2-C4-C5 -74°; C5-C6-O7-H29 -76°; S10-C11-Si12-C13 -63°; C11-Si12-C15-C16 76° | 12.18 |
| 5 | C1-C2-C4-C5 50°; C5-C6-O7-H29 -77°; S10-C11-Si12-C13 -61°; C11-Si12-C15-C16 -81° | 12.34 |